Geometry, calculated (gas phase, Å, at the energy minimum)

18
C6H9FO2
C 1.5741 -0.0136 1.5256
C -0.2670 -0.2563 -0.9159
C 1.6941 -0.9002 2.3350
H 2.3426 1.5924 0.4446
H -2.8857 -0.1098 -1.4497
H -3.1868 0.7547 0.0740
H 1.8181 -1.6659 3.0604
C 1.0525 0.4919 -0.8698
H -2.6024 -0.9261 0.1053
H 0.9677 1.3278 -1.5611
C -2.5567 0.0242 -0.4214
F -0.5638 -0.5052 -2.2340
H 0.6354 1.7238 0.8439
H 1.8242 -0.1825 -1.2364
H 0.2174 -1.4394 0.5083
C 1.4102 1.0328 0.5157
O -0.2374 -1.5115 -0.3401
O -1.2364 0.5628 -0.3846

Structure: C#CCC[C@](O)(F)OC

21
C7H10O4
H 2.4627 -0.5257 -1.1736
O 1.5223 -0.3175 -1.2426
H -2.1617 -2.3570 0.3165
C 0.8960 -3.0720 0.8736
C -1.3631 -1.6769 0.6132
H 1.2727 2.5730 -0.9339
H 0.2248 1.0916 1.7277
O -0.5591 1.5787 -0.9921
C -1.2790 -0.5497 -0.4138
C -0.1268 -2.4449 0.7580
H -0.1253 3.4529 -1.5774
H -1.6373 -1.2578 1.5807
C -0.3372 0.5812 -0.0289
O 1.9047 0.3918 0.8508
C 1.1515 0.1902 -0.0684
H -2.2607 -0.0875 -0.5109
H 0.0225 3.1948 0.1739
O -0.6182 1.0265 1.2595
C 0.2028 2.7612 -0.8088
H 1.7951 -3.6246 0.9873
H -0.9868 -0.9284 -1.3910

Structure: C#CCC[C@](O)(OC)C(=O)O

28
C10H16O2
H 0.3254 3.7161 0.1866
H 0.8177 -2.3561 -0.3235
O -0.6703 0.5082 1.8499
C -3.4843 -1.3522 -2.9695
H -1.5553 0.8561 1.9904
C -0.4278 0.5388 0.4595
H -2.4902 0.3769 -0.0375
C 0.5936 2.7009 0.4638
H 1.7053 0.2156 2.2309
H -4.3197 -1.8146 -3.4325
H 1.2395 0.0576 -0.7824
H 2.7178 -2.0438 1.9068
H -0.4866 -0.7394 -2.0560
C 2.4133 -1.4739 1.0327
C 0.9750 -1.6772 0.5128
C 2.0813 0.0202 1.2295
H 0.6879 2.6329 1.5478
H -1.2724 0.8268 -2.1658
H 0.3006 -1.9396 1.3268
H 1.5487 2.4471 0.0019
H 3.1460 -1.6177 0.2402
H -1.6616 -1.1706 0.1113
C -2.5321 -0.8236 -2.4527
O -0.4488 1.8682 -0.0146
H 2.8494 0.7483 0.9794
C 0.9068 -0.1578 0.2341
C -1.5674 -0.1570 -0.2758
C -1.3920 -0.1900 -1.7940

Structure: C#CCC[C@](O)(OC)C1CCC1